Relaxed molecules: computed positions (Å); atoms in the order of the SMILES, hydrogens last

C=Cc1cccc(/C=C\Br)c1:

Double bonds: C1=C2, C8=C9
Aromatic bonds: C3:C4, C3:C11, C4:C5, C5:C6, C6:C7, C7:C11

atom x y z
C1 -1.71 -0.62 -2.63
C2 -2.11 -0.15 -1.44
C3 -1.25 0.08 -0.27
C4 -1.84 0.31 0.97
C5 -1.06 0.54 2.10
C6 0.32 0.52 2.00
C7 0.94 0.27 0.76
C8 2.41 0.28 0.72
C9 3.26 -0.39 -0.06
Br10 2.82 -1.65 -1.39
C11 0.15 0.07 -0.36
H12 -0.68 -0.89 -2.83
H13 -2.42 -0.75 -3.43
H14 -3.16 0.08 -1.30
H15 -2.92 0.33 1.05
H16 -1.53 0.72 3.05
H17 0.93 0.70 2.87
H18 2.89 0.90 1.46
H19 4.33 -0.29 0.05
H20 0.62 -0.06 -1.32

CS(=O)(=O)c1ccc(Oc2ccccc2)o1:

Double bonds: S2=O3, S2=O4
Aromatic bonds: C5:C6, C5:O16, C6:C7, C7:C8, C8:O16, C10:C11, C10:C15, C11:C12, C12:C13, C13:C14, C14:C15

atom x y z
C1 3.45 2.05 -1.06
S2 2.73 0.70 -1.93
O3 3.77 -0.07 -2.53
O4 1.65 1.22 -2.72
C5 2.07 -0.30 -0.67
C6 2.39 -1.56 -0.29
C7 1.45 -1.92 0.73
C8 0.65 -0.83 0.87
O9 -0.34 -0.58 1.73
C10 -1.61 -0.35 1.21
C11 -1.94 -0.58 -0.11
C12 -3.25 -0.34 -0.53
C13 -4.20 0.12 0.37
C14 -3.85 0.34 1.70
C15 -2.55 0.11 2.13
O16 1.00 0.18 0.04
H17 3.85 2.72 -1.82
H18 2.68 2.55 -0.49
H19 4.25 1.68 -0.42
H20 3.19 -2.15 -0.70
H21 1.37 -2.84 1.27
H22 -1.20 -0.93 -0.82
H23 -3.51 -0.52 -1.56
H24 -5.21 0.30 0.04
H25 -4.59 0.70 2.40
H26 -2.25 0.28 3.15

CO[C@@H]1C[C@@H]1CC#N:

Triple bond: C7#N8

atom x y z
C1 1.01 1.39 -1.32
O2 -0.31 0.90 -1.18
C3 -0.33 -0.48 -0.99
C4 -1.58 -1.04 -0.42
C5 -0.33 -1.02 0.42
C6 -0.28 -0.06 1.58
C7 1.09 0.20 2.03
N8 2.18 0.38 2.36
H9 0.93 2.46 -1.46
H10 1.61 1.18 -0.43
H11 1.50 0.95 -2.19
H12 0.21 -1.04 -1.74
H13 -2.34 -0.32 -0.17
H14 -1.95 -1.99 -0.80
H15 0.18 -1.96 0.58
H16 -0.73 0.89 1.29
H17 -0.85 -0.45 2.43

C#C[C@@H]1CN1C=O:

Double bond: C6=O7
Triple bond: C1#C2

atom x y z
C1 -1.36 0.29 2.00
C2 -0.94 -0.25 1.01
C3 -0.44 -0.88 -0.19
C4 1.04 -0.96 -0.41
N5 0.24 -0.05 -1.19
C6 0.36 1.33 -1.00
O7 1.41 1.90 -0.88
H8 -1.73 0.76 2.88
H9 -1.07 -1.65 -0.61
H10 1.67 -0.51 0.35
H11 1.44 -1.81 -0.94
H12 -0.61 1.84 -1.03

C[Si](C)(C)[C@@H](C=O)/C=C/S(C)(=O)=O:

Double bonds: C6=O7, C8=C9, S10=O12, S10=O13

atom x y z
C1 0.75 1.47 -2.22
Si2 1.58 0.45 -0.90
C3 3.23 -0.18 -1.48
C4 1.74 1.39 0.70
C5 0.44 -1.08 -0.59
C6 1.13 -1.96 0.39
O7 0.96 -1.96 1.59
C8 -0.91 -0.57 -0.22
C9 -1.36 -0.30 1.00
S10 -2.93 0.44 1.19
C11 -3.88 -0.79 2.02
O12 -2.79 1.55 2.08
O13 -3.51 0.64 -0.11
H14 0.60 0.90 -3.13
H15 1.37 2.34 -2.47
H16 -0.22 1.85 -1.89
H17 3.74 -0.75 -0.70
H18 3.14 -0.81 -2.36
H19 3.88 0.66 -1.74
H20 0.78 1.81 1.01
H21 2.44 2.21 0.58
H22 2.10 0.74 1.50
H23 0.41 -1.58 -1.56
H24 1.88 -2.64 -0.06
H25 -1.58 -0.35 -1.05
H26 -0.79 -0.44 1.91
H27 -3.97 -1.66 1.37
H28 -3.39 -1.05 2.95
H29 -4.85 -0.35 2.21

C=CC[C@@H](C=C)OC/C=C/CC#N:

Double bonds: C1=C2, C5=C6, C9=C10
Triple bond: C12#N13

atom x y z
C1 -2.59 -3.73 0.37
C2 -1.48 -3.14 0.80
C3 -1.26 -1.66 0.83
C4 -0.06 -1.22 0.00
C5 -0.25 -1.50 -1.46
C6 0.58 -2.26 -2.18
O7 0.08 0.17 0.24
C8 1.30 0.69 -0.23
C9 1.38 2.16 0.05
C10 0.42 2.86 0.63
C11 0.48 4.34 0.91
C12 1.74 4.95 0.51
N13 2.75 5.42 0.18
H14 -3.43 -3.15 0.01
H15 -2.70 -4.81 0.38
H16 -0.66 -3.76 1.15
H17 -1.09 -1.33 1.85
H18 -2.15 -1.14 0.46
H19 0.84 -1.74 0.36
H20 -1.12 -1.05 -1.92
H21 1.45 -2.72 -1.73
H22 0.40 -2.45 -3.23
H23 1.42 0.52 -1.30
H24 2.14 0.18 0.27
H25 2.30 2.64 -0.27
H26 -0.49 2.36 0.94
H27 -0.33 4.85 0.39
H28 0.34 4.53 1.98